# Conformers (calculated, gas phase, atoms numbered as in the SMILES, hydrogens last, ±0.4 kJ/mol)

## N[C@@H](O)[C@H](O)Cc1cccs1

{"conformer": "1", "shape": "H12-N1-C2-O3 66°; N1-C2-O3-H15 164°; N1-C2-C4-O5 -172°; C2-C4-O5-H17 -174°; C2-C4-C6-C7 177°; hydrogen bond O3-H···O5 2.12 Å", "relative_energy_kj_per_mol": 0.00}
{"conformer": "2", "shape": "H12-N1-C2-O3 66°; N1-C2-O3-H15 162°; N1-C2-C4-O5 -172°; C2-C4-O5-H17 179°; C2-C4-C6-C7 -177°; hydrogen bond O3-H···O5 2.10 Å", "relative_energy_kj_per_mol": 1.85}
{"conformer": "3", "shape": "H12-N1-C2-O3 64°; N1-C2-O3-H15 160°; N1-C2-C4-O5 -172°; C2-C4-O5-H17 -78°; C2-C4-C6-C7 61°; hydrogen bond O3-H···O5 2.15 Å", "relative_energy_kj_per_mol": 2.85}
{"conformer": "4", "shape": "H12-N1-C2-O3 152°; N1-C2-O3-H15 -32°; N1-C2-C4-O5 -56°; C2-C4-O5-H17 -54°; C2-C4-C6-C7 -60°", "relative_energy_kj_per_mol": 3.05}
{"conformer": "5", "shape": "H12-N1-C2-O3 78°; N1-C2-O3-H15 -66°; N1-C2-C4-O5 48°; C2-C4-O5-H17 -37°; C2-C4-C6-C7 64°; hydrogen bond O5-H···N1 2.13 Å", "relative_energy_kj_per_mol": 7.90}

## C#Cc1cc(C(C)C)cc(N(C)C)c1

{"conformer": "1", "shape": "C4-C5-C6-C7 -59°; C9-C10-N11-C12 -19°", "relative_energy_kj_per_mol": 0.00}
{"conformer": "2", "shape": "C4-C5-C6-C7 116°; C9-C10-N11-C12 -17°", "relative_energy_kj_per_mol": 0.06}

## C#C[C@@H]1CC(=O)N([N+](=O)[O-])C1

{"conformer": "1", "shape": "C5-N7-N8-O9 32°", "relative_energy_kj_per_mol": 0.00}
{"conformer": "2", "shape": "C5-N7-N8-O9 152°", "relative_energy_kj_per_mol": 2.33}

## C=CCOC/C=C/C

{"conformer": "1", "shape": "C1-C2-C3-O4 0°; C2-C3-O4-C5 179°; C3-O4-C5-C6 -71°; O4-C5-C6-C7 122°", "relative_energy_kj_per_mol": 0.00}
{"conformer": "2", "shape": "C1-C2-C3-O4 -127°; C2-C3-O4-C5 -176°; C3-O4-C5-C6 -70°; O4-C5-C6-C7 121°", "relative_energy_kj_per_mol": 1.08}
{"conformer": "3", "shape": "C1-C2-C3-O4 -1°; C2-C3-O4-C5 178°; C3-O4-C5-C6 -178°; O4-C5-C6-C7 -124°", "relative_energy_kj_per_mol": 1.25}
{"conformer": "4", "shape": "C1-C2-C3-O4 124°; C2-C3-O4-C5 175°; C3-O4-C5-C6 -72°; O4-C5-C6-C7 121°", "relative_energy_kj_per_mol": 1.44}
{"conformer": "5", "shape": "C1-C2-C3-O4 0°; C2-C3-O4-C5 -180°; C3-O4-C5-C6 -180°; O4-C5-C6-C7 0°", "relative_energy_kj_per_mol": 1.65}

## C[C@@]1(N)CCC[C@@H]([C@H](Oc2ccc(Cl)cc2)OC(F)(F)F)C1

{"conformer": "1", "shape": "C1-C2-N3-H26 -57°; C6-C7-C8-O9 -52°; C7-C8-O9-C10 -50°; C8-O9-C10-C11 149°; C7-C8-O17-C18 -161°; C1 on C2 equatorial; N3 on C2 axial; C8 on C7 equatorial", "relative_energy_kj_per_mol": 0.00}
{"conformer": "2", "shape": "C1-C2-N3-H26 58°; C6-C7-C8-O9 -60°; C7-C8-O9-C10 124°; C8-O9-C10-C11 28°; C7-C8-O17-C18 -160°; C1 on C2 equatorial; N3 on C2 axial; C8 on C7 equatorial", "relative_energy_kj_per_mol": 3.10}
{"conformer": "3", "shape": "C1-C2-N3-H26 -54°; C6-C7-C8-O9 57°; C7-C8-O9-C10 173°; C8-O9-C10-C11 141°; C7-C8-O17-C18 -103°; C1 on C2 equatorial; N3 on C2 axial; C8 on C7 equatorial", "relative_energy_kj_per_mol": 3.11}
{"conformer": "4", "shape": "C1-C2-N3-H26 -61°; C6-C7-C8-O9 56°; C7-C8-O9-C10 167°; C8-O9-C10-C11 100°; C7-C8-O17-C18 -112°; C1 on C2 equatorial; N3 on C2 axial; C8 on C7 equatorial", "relative_energy_kj_per_mol": 3.50}
{"conformer": "5", "shape": "C1-C2-N3-H26 56°; C6-C7-C8-O9 -55°; C7-C8-O9-C10 162°; C8-O9-C10-C11 -171°; C7-C8-O17-C18 56°; C1 on C2 equatorial; N3 on C2 axial; C8 on C7 equatorial", "relative_energy_kj_per_mol": 3.75}

## C[C@@]1(N)CCC[C@H]([C@@H](Oc2ccc(Cl)cc2)OC(F)(F)F)C1

{"conformer": "1", "shape": "C1-C2-N3-H26 -61°; C6-C7-C8-O9 52°; C7-C8-O9-C10 49°; C8-O9-C10-C11 37°; C7-C8-O17-C18 145°; C1 on C2 axial; N3 on C2 equatorial; C8 on C7 equatorial", "relative_energy_kj_per_mol": 0.00}
{"conformer": "2", "shape": "C1-C2-N3-H26 178°; C6-C7-C8-O9 52°; C7-C8-O9-C10 50°; C8-O9-C10-C11 36°; C7-C8-O17-C18 145°; C1 on C2 axial; N3 on C2 equatorial; C8 on C7 equatorial", "relative_energy_kj_per_mol": 0.72}
{"conformer": "3", "shape": "C1-C2-N3-H26 59°; C6-C7-C8-O9 61°; C7-C8-O9-C10 -135°; C8-O9-C10-C11 -136°; C7-C8-O17-C18 150°; C1 on C2 axial; N3 on C2 equatorial; C8 on C7 equatorial", "relative_energy_kj_per_mol": 2.23}
{"conformer": "4", "shape": "C1-C2-N3-H26 58°; C6-C7-C8-O9 -58°; C7-C8-O9-C10 -161°; C8-O9-C10-C11 -8°; C7-C8-O17-C18 86°; C1 on C2 axial; N3 on C2 equatorial; C8 on C7 equatorial", "relative_energy_kj_per_mol": 2.25}
{"conformer": "5", "shape": "C1-C2-N3-H26 -60°; C6-C7-C8-O9 61°; C7-C8-O9-C10 -122°; C8-O9-C10-C11 -31°; C7-C8-O17-C18 159°; C1 on C2 axial; N3 on C2 equatorial; C8 on C7 equatorial", "relative_energy_kj_per_mol": 3.61}